Distorted molecules, calculated positions (Å) and forces (eV/Å, ±0.009). Atoms in the order of the SMILES, hydrogens last

# CC#CC/C(CC(C)=O)=N\C

Energy above the relaxed shape: 1.385 eV

atom,x (Å),y (Å),z (Å),Fx (eV/Å),Fy (eV/Å),Fz (eV/Å)
C1,-2.660,-2.784,1.961,-3.171,4.184,0.336
C2,-1.653,-1.710,1.768,-1.523,-1.892,-0.465
C3,-0.825,-0.914,1.439,0.641,0.086,0.448
C4,0.209,0.050,1.148,2.245,-2.422,1.086
C5,0.135,0.398,-0.236,-1.796,4.830,-2.509
C6,0.806,-0.379,-1.312,-2.592,-0.979,-0.819
C7,2.206,-0.075,-1.327,5.491,-0.342,2.572
C8,2.678,0.986,-2.280,-0.044,-2.433,-1.870
O9,3.028,-0.601,-0.493,-2.788,1.346,-2.466
N10,-0.443,1.496,-0.651,0.899,-0.548,0.576
C11,-1.064,2.454,0.333,1.069,-2.185,-0.661
H12,-3.232,-3.138,1.099,0.612,0.363,-0.244
H13,-3.501,-2.355,2.669,1.487,-0.658,-1.288
H14,-2.318,-3.569,2.479,1.650,-2.901,1.684
H15,0.169,0.835,1.848,-0.130,1.262,0.434
H16,1.249,-0.389,1.241,-1.034,-0.010,0.424
H17,0.660,-1.393,-1.033,0.135,-1.259,0.000
H18,0.279,-0.210,-2.291,0.641,0.117,1.042
H19,2.039,1.801,-2.209,-1.284,1.549,-0.026
H20,3.697,1.304,-2.218,0.532,-0.210,0.463
H21,2.521,0.515,-3.314,0.177,0.832,1.160
H22,-0.309,3.010,0.896,-0.166,0.070,-0.298
H23,-1.668,1.872,1.004,-0.438,0.009,0.589
H24,-1.680,3.027,-0.301,-0.614,1.191,-0.169

# Cc1ccc(-c2ccco2)cc1

Energy above the relaxed shape: 1.267 eV

atom,x (Å),y (Å),z (Å),Fx (eV/Å),Fy (eV/Å),Fz (eV/Å)
C1,2.597,1.901,2.244,1.211,-0.431,1.171
C2,1.662,1.202,1.374,-3.633,-2.201,3.301
C3,0.587,0.367,1.957,1.726,0.741,0.194
C4,-0.305,-0.323,1.156,-0.090,0.151,2.348
C5,-0.273,-0.181,-0.206,-0.577,-0.559,-2.194
C6,-1.273,-0.850,-1.077,2.360,-0.099,1.019
C7,-1.446,-0.977,-2.408,0.480,0.814,1.348
C8,-2.484,-1.815,-2.629,-3.839,-2.092,0.456
C9,-2.949,-2.173,-1.349,1.526,-0.272,-3.265
O10,-2.051,-1.731,-0.478,-1.956,0.331,2.611
C11,0.725,0.578,-0.777,0.556,0.762,2.111
C12,1.650,1.258,0.056,1.743,1.516,-4.253
H13,3.497,1.259,2.307,-0.321,0.256,0.526
H14,2.974,2.798,1.806,-0.025,0.816,-0.283
H15,2.188,2.112,3.257,0.384,-0.239,-0.762
H16,0.534,0.241,3.063,0.050,0.208,-1.002
H17,-1.045,-0.918,1.695,0.069,0.070,-0.580
H18,-0.869,-0.484,-3.051,1.912,1.780,-2.718
H19,-2.992,-2.109,-3.560,0.530,0.334,0.586
H20,-3.730,-2.812,-1.067,-0.610,-0.672,0.676
H21,0.750,0.762,-1.797,0.099,0.099,-1.721
H22,2.471,1.940,-0.410,-1.594,-1.313,0.430

# C=C(CO/C=C\[C@@H]1CO1)SC

Energy above the relaxed shape: 2.464 eV

atom,x (Å),y (Å),z (Å),Fx (eV/Å),Fy (eV/Å),Fz (eV/Å)
C1,1.209,1.006,2.835,4.455,-1.530,-1.046
C2,0.927,0.014,1.960,-1.810,1.908,1.114
C3,-0.576,-0.354,1.812,0.875,0.821,1.382
O4,-1.021,-0.227,0.491,-0.109,-3.316,-0.304
C5,-1.141,0.957,-0.004,-0.642,6.329,0.745
C6,-1.122,1.405,-1.296,0.741,-7.783,3.095
C7,-0.971,0.353,-2.289,1.572,2.997,-3.839
C8,-0.210,0.620,-3.672,-5.701,5.587,5.914
O9,-1.714,0.426,-3.469,0.865,0.311,-0.898
S10,2.149,-0.554,0.897,-1.133,-2.171,-0.699
C11,1.340,-2.260,0.578,5.795,-1.119,1.670
H12,0.550,1.516,3.421,-1.952,1.099,1.254
H13,2.330,1.231,3.036,-2.028,-0.220,-0.436
H14,-1.190,0.286,2.537,0.827,-0.598,-1.072
H15,-0.690,-1.383,2.145,-0.304,-0.097,-0.452
H16,-1.306,1.762,0.831,0.369,-1.244,-1.527
H17,-1.218,2.318,-1.572,-0.772,5.790,-1.264
H18,-0.878,-0.586,-1.962,0.377,-3.435,1.477
H19,0.174,-0.090,-4.192,2.630,-4.169,-3.137
H20,-0.061,1.724,-3.788,0.414,-1.475,-0.383
H21,2.146,-2.812,-0.041,-1.481,1.015,0.489
H22,1.411,-2.865,1.537,-0.657,1.007,-0.964
H23,0.431,-2.243,0.119,-2.330,0.295,-1.116

# O=CC[C@@H](C[C@@H]1CO1)Oc1ccccc1

Energy above the relaxed shape: 0.456 eV

atom,x (Å),y (Å),z (Å),Fx (eV/Å),Fy (eV/Å),Fz (eV/Å)
O1,0.173,0.260,3.521,0.565,-0.594,0.309
C2,-0.515,1.160,3.136,-0.623,0.340,-0.806
C3,-0.661,1.555,1.679,-0.002,0.448,0.210
C4,-0.173,0.521,0.699,1.711,-0.776,1.073
C5,-1.213,-0.519,0.371,1.207,-1.511,0.368
C6,-1.771,-1.248,1.544,0.726,-0.885,1.654
C7,-3.191,-1.702,1.636,2.770,1.319,-0.087
O8,-2.716,-0.541,2.347,-0.428,0.006,-0.123
O9,0.211,1.227,-0.459,0.599,-0.090,-0.951
C10,1.103,0.636,-1.347,-1.017,-0.122,0.686
C11,1.274,1.315,-2.537,0.920,-0.493,0.406
C12,2.165,0.827,-3.461,0.312,-0.953,-0.948
C13,2.809,-0.424,-3.303,-0.739,1.337,0.535
C14,2.581,-1.108,-2.126,-0.315,1.100,-0.301
C15,1.740,-0.575,-1.153,-0.385,-0.924,1.250
H16,-1.101,1.758,3.837,-0.093,0.240,0.234
H17,-1.690,1.858,1.471,-0.010,-0.092,0.127
H18,-0.054,2.455,1.531,-0.008,-0.017,0.111
H19,0.749,0.042,1.156,-1.018,0.426,-0.392
H20,-0.788,-1.277,-0.314,-0.251,0.461,0.081
H21,-1.995,-0.011,-0.073,-1.707,0.934,-1.337
H22,-1.001,-1.768,2.189,-0.965,0.416,-0.807
H23,-3.379,-2.539,2.226,-0.571,-1.130,0.819
H24,-3.744,-1.498,0.775,-1.220,0.219,-0.944
H25,0.799,2.241,-2.636,-0.663,1.156,-0.372
H26,2.300,1.353,-4.394,0.086,0.174,-0.001
H27,3.472,-0.779,-4.056,0.312,-0.272,-0.362
H28,3.065,-2.018,-1.947,0.527,-1.247,0.265
H29,1.543,-1.172,-0.241,0.281,0.528,-0.699

# C#CC[C@@H](/C=C\C(C)(C)C)OC=C

Energy above the relaxed shape: 0.372 eV

atom,x (Å),y (Å),z (Å),Fx (eV/Å),Fy (eV/Å),Fz (eV/Å)
C1,0.575,4.176,1.024,-0.003,0.011,-0.009
C2,0.781,3.020,1.291,-0.004,0.001,-0.002
C3,1.021,1.616,1.617,0.007,-0.018,-0.008
C4,1.287,0.743,0.388,-0.029,-0.109,0.100
C5,0.193,0.868,-0.634,-0.885,-4.945,3.815
C6,-0.922,0.151,-0.811,0.034,-0.092,0.108
C7,-1.509,-1.052,-0.111,-0.012,0.042,-0.015
C8,-0.616,-1.709,0.937,-0.013,-0.010,-0.007
C9,-2.811,-0.599,0.561,0.010,-0.003,0.004
C10,-1.843,-2.092,-1.185,0.027,-0.020,-0.025
O11,2.521,1.212,-0.152,-0.014,0.001,-0.031
C12,3.140,0.405,-1.047,0.003,0.013,0.003
C13,2.732,-0.773,-1.521,0.008,-0.006,-0.010
H14,0.399,5.196,0.789,0.002,-0.004,0.001
H15,0.150,1.215,2.137,-0.005,0.000,0.002
H16,1.877,1.538,2.287,0.013,-0.001,0.009
H17,1.429,-0.282,0.725,0.016,0.011,0.014
H18,0.323,1.616,-1.213,0.873,5.107,-3.971
H19,-1.568,0.506,-1.611,0.002,0.013,-0.010
H20,0.313,-2.078,0.502,-0.004,0.000,0.006
H21,-0.378,-1.029,1.754,0.005,0.001,0.004
H22,-1.142,-2.564,1.365,0.011,0.010,-0.002
H23,-3.484,-0.141,-0.164,-0.001,-0.002,0.002
H24,-3.322,-1.453,1.009,0.000,0.004,0.001
H25,-2.609,0.133,1.344,-0.003,-0.009,-0.008
H26,-2.337,-2.954,-0.736,-0.005,-0.009,0.005
H27,-2.510,-1.673,-1.939,-0.004,0.006,-0.003
H28,-0.938,-2.437,-1.688,-0.022,0.010,0.014
H29,4.076,0.849,-1.357,-0.001,-0.005,-0.002
H30,3.368,-1.285,-2.225,-0.002,0.006,0.007
H31,1.790,-1.228,-1.260,-0.003,-0.001,0.007

# O=C(O)/C=C\[C@@H]1C[C@H]1c1ccccc1

Energy above the relaxed shape: 6.387 eV

atom,x (Å),y (Å),z (Å),Fx (eV/Å),Fy (eV/Å),Fz (eV/Å)
O1,0.149,1.201,3.294,1.065,-1.245,-3.641
C2,-0.484,0.199,3.572,-0.813,4.932,6.163
O3,-0.641,0.224,4.967,1.278,-1.722,2.021
C4,-1.632,-0.505,3.052,1.923,0.516,-1.089
C5,-1.725,-0.309,1.738,-6.936,-7.406,-0.700
C6,-1.120,0.166,0.579,3.006,6.428,3.498
C7,-1.883,0.792,-0.607,-4.877,-7.647,2.748
C8,-0.935,-0.405,-0.684,1.344,-0.582,-3.499
C9,0.358,-0.254,-1.465,-0.467,2.504,2.239
C10,0.974,-1.246,-2.086,-1.503,-5.867,-2.785
C11,2.159,-1.135,-2.877,-4.991,-5.845,1.805
C12,2.784,-0.054,-2.806,6.619,6.197,-2.316
C13,2.294,1.074,-2.168,-5.545,-6.347,1.817
C14,1.068,0.956,-1.469,0.299,3.538,1.431
H15,0.122,0.726,5.418,-1.739,-0.954,-1.606
H16,-2.299,-1.076,3.728,0.749,0.525,-0.861
H17,-2.675,-1.231,1.435,2.014,2.866,0.202
H18,-0.352,0.905,1.072,-0.537,-1.161,-1.864
H19,-1.757,1.683,-0.986,1.263,4.272,-1.702
H20,-3.093,0.415,-0.569,3.521,1.233,-0.250
H21,-1.278,-1.408,-0.808,-0.870,-0.355,-0.201
H22,0.339,-2.288,-2.175,1.805,2.453,0.337
H23,2.527,-1.973,-3.385,0.286,-1.070,-0.602
H24,3.795,-0.003,-3.418,-2.023,0.323,1.394
H25,2.768,1.871,-2.261,3.942,7.099,-0.305
H26,0.654,1.917,-0.774,1.187,-2.684,-2.235